Bond strengths of C#CC1CC(Cc2ccccc2)CCC1C#N, computed (isolated molecules, 298.15 K, from a machine-learned potential, ±3 kJ/mol)

bond	radicals formed	bond dissociation enthalpy (kJ/mol)
C-C	[C]#C + N#CC1[CH]CC(Cc2ccccc2)CC1	522
C-C	C#CC1C[CH]CCC1C#N + [CH2]c1ccccc1 (benzyl radical)	327
C-C	C#CC1CC([CH2])CCC1C#N + [c]1ccccc1 (phenyl radical)	435
C-C	C#CC1[CH]CCC(Cc2ccccc2)C1 + [C]#N	506
C-H	[C]#CC1CC(Cc2ccccc2)CCC1C#N + [H] (hydrogen atom)	558
C-H	C#C[C]1CC(Cc2ccccc2)CCC1C#N + [H] (hydrogen atom)	369
C-H	C#CC1[CH]C(Cc2ccccc2)CCC1C#N + [H] (hydrogen atom)	422
C-H	C#CC1C[C](Cc2ccccc2)CCC1C#N + [H] (hydrogen atom)	413
C-H	C#CC1CC([CH]c2ccccc2)CCC1C#N + [H] (hydrogen atom)	373
C-H	C#CC1CC(Cc2[c]cccc2)CCC1C#N + [H] (hydrogen atom)	470
C-H	C#CC1CC(Cc2c[c]ccc2)CCC1C#N + [H] (hydrogen atom)	471
C-H	C#CC1CC(Cc2cc[c]cc2)CCC1C#N + [H] (hydrogen atom)	472
C-H	C#CC1CC(Cc2ccccc2)[CH]CC1C#N + [H] (hydrogen atom)	418
C-H	C#CC1CC(Cc2ccccc2)C[CH]C1C#N + [H] (hydrogen atom)	422
C-H	C#CC1CC(Cc2ccccc2)CC[C]1C#N + [H] (hydrogen atom)	385